## Electron affinities of radicals (calculated, isolated molecules, 298.15 K, machine-learned potential, ±0.6 kcal/mol)

{"radical": "Cc1ccc(C2C=C[N]C=C2)cc1", "anion": "Cc1ccc(C2C=C[N-]C=C2)cc1", "electron_affinity_kcal_per_mol": 36.3}
{"radical": "C=CC(OC(=O)[CH]OC(C)=O)C(F)F", "anion": "C=CC(OC(=O)[CH-]OC(C)=O)C(F)F", "electron_affinity_kcal_per_mol": 50.8}
{"radical": "[CH2]C(=O)OCC(=O)OC(C=C)C(F)F", "anion": "C=CC(OC(=O)COC([CH2-])=O)C(F)F", "electron_affinity_kcal_per_mol": 53.9}